Bond strengths, calculated (isolated molecules, 298.15 K, some bonds left out, from a machine-learned potential, ±0.5 kcal/mol)

O=Cc1cccc(NC(=O)CCl)c1

bond,radicals formed,bond dissociation enthalpy (kcal/mol)
C-H,O=Cc1[c]c(NC(=O)CCl)ccc1 + [H],114.2
C-H,O=Cc1[c]ccc(NC(=O)CCl)c1 + [H],114.2
C-H,O=Cc1cc[c]c(NC(=O)CCl)c1 + [H],113.7
C-N,O=Cc1c[c]ccc1 + [NH]C(=O)CCl,113.5
C-H,O=Cc1c[c]cc(NC(=O)CCl)c1 + [H],113.1
N-H,O=Cc1cccc([N]C(=O)CCl)c1 + [H],99.7
C-C,[CH]=O + O=C(CCl)Nc1c[c]ccc1,99.2
C-H,O=Cc1cccc(NC(=O)[CH]Cl)c1 + [H],92.8
C-H,O=[C]c1cccc(NC(=O)CCl)c1 + [H],91.3
C-N,[NH]c1cccc(C=O)c1 + O=[C]CCl,86.2
C-C,O=[C]Nc1cccc(C=O)c1 + [CH2]Cl,85.4
C-Cl,[CH2]C(=O)Nc1cccc(C=O)c1 + [Cl],79.9

CCc1cccnc1SC

bond,radicals formed,bond dissociation enthalpy (kcal/mol)
C-H,CCc1c[c]cnc1SC + [H],113.8
C-H,CCc1[c]ccnc1SC + [H],111.6
C-H,CCc1cc[c]nc1SC + [H],107.8
C-C,[CH2]C + CSc1[c]cccn1,103.8
C-H,[CH2]Cc1cccnc1SC + [H],101.9
C-H,[CH2]Sc1ncccc1CC + [H],94.8
C-H,C[CH]c1cccnc1SC + [H],87.4
C-S,CCc1[c]nccc1 + C[S],84.6
C-C,[CH3] + [CH2]c1cccnc1SC,77.5
C-S,CCc1cccnc1[S] + [CH3],74.0

CC(=O)Nc1nc(C(=O)O)cc([N+](=O)[O-])n1

bond,radicals formed,bond dissociation enthalpy (kcal/mol)
C-H,CC(=O)Nc1nc(C(=O)O)[c]c([N+](=O)[O-])n1 + [H],120.8
C-N,CC([NH])=O + O=C(O)c1cc([N+](=O)[O-])n[c]n1,115.2
O-H,CC(=O)Nc1nc(C([O])=O)cc([N+](=O)[O-])n1 + [H],112.6
N-H,CC(=O)[N]c1nc(C(=O)O)cc([N+](=O)[O-])n1 + [H],108.3
C-C,CC(=O)Nc1n[c]cc([N+](=O)[O-])n1 + O=[C]O,98.6
C-H,[CH2]C(=O)Nc1nc(C(=O)O)cc([N+](=O)[O-])n1 + [H],97.8
C-N,C[C]=O + [NH]c1nc(C(=O)O)cc([N+](=O)[O-])n1,92.4
C-C,[CH3] + O=[C]Nc1nc(C(=O)O)cc([N+](=O)[O-])n1,89.6
C-N,CC(=O)Nc1n[c]cc(C(=O)O)n1 + O=[N+][O-],63.1

O=C(O)CC=C=CCOc1ccccc1

bond,radicals formed,bond dissociation enthalpy (kcal/mol)
C-H,O=C(O)CC=C=CCOc1cc[c]cc1 + [H],113.7
C-H,O=C(O)CC=C=CCOc1[c]cccc1 + [H],113.1
C-H,O=C(O)CC=C=CCOc1c[c]ccc1 + [H],112.7
O-H,[O]C(=O)CC=C=CCOc1ccccc1 + [H],110.7
C-O,O=[C]CC=C=CCOc1ccccc1 + [OH],109.6
C-O,[O]CC=C=CCC(=O)O + [c]1ccccc1,102.6
C-H,O=C(O)C[C]=C=CCOc1ccccc1 + [H],89.3
C-H,O=C(O)CC=C=[C]COc1ccccc1 + [H],88.9
C-H,O=C(O)CC=C=C[CH]Oc1ccccc1 + [H],86.0
C-H,O=C(O)[CH]C=C=CCOc1ccccc1 + [H],83.7
C-C,O=[C]O + [CH2]C=C=CCOc1ccccc1,80.0
C-C,[CH]=C=CCC(=O)O + [CH2]Oc1ccccc1,77.4
C-C,[CH2]C(=O)O + [CH]=C=CCOc1ccccc1,76.1
C-O,[CH2]C=C=CCC(=O)O + [O]c1ccccc1,54.6

OCc1ccc(O)c(C2CC2)c1

bond,radicals formed,bond dissociation enthalpy (kcal/mol)
C-C,OCc1c[c]c(O)cc1 + [CH]1CC1,115.4
C-H,OCc1c[c]c(O)c(C2CC2)c1 + [H],114.7
C-H,OCc1[c]c(C2CC2)c(O)cc1 + [H],113.3
C-H,OCc1[c]cc(O)c(C2CC2)c1 + [H],112.8
C-O,OCc1cc[c]c(C2CC2)c1 + [OH],112.1
C-H,OCc1ccc(O)c(C2[CH]C2)c1 + [H],109.2
O-H,[O]Cc1ccc(O)c(C2CC2)c1 + [H],105.1
C-C,[CH2]O + Oc1cc[c]cc1C1CC1,100.0
C-H,OCc1ccc(O)c([C]2CC2)c1 + [H],97.0
O-H,[O]c1ccc(CO)cc1C1CC1 + [H],85.7
C-H,O[CH]c1ccc(O)c(C2CC2)c1 + [H],84.0
C-O,[OH] + [CH2]c1ccc(O)c(C2CC2)c1,81.1

C#CCCCO

bond,radicals formed,bond dissociation enthalpy (kcal/mol)
C-H,[C]#CCCCO + [H],133.0
C-C,[C]#C + [CH2]CCO,125.8
O-H,C#CCCC[O] + [H],105.0
C-H,C#CC[CH]CO + [H],100.8
C-O,C#CCC[CH2] + [OH],94.7
C-H,C#CCC[CH]O + [H],94.2
C-H,C#C[CH]CCO + [H],88.4
C-C,C#CC[CH2] + [CH2]O,87.9
C-C,C#C[CH2] + [CH2]CO,79.3

C=CC1C=CC(C=C)C=C1

bond,radicals formed,bond dissociation enthalpy (kcal/mol)
C-H,[CH]=CC1C=CC(C=C)C=C1 + [H],111.2
C-H,C=CC1[C]=CC(C=C)C=C1 + [H],110.1
C-H,C=[C]C1C=CC(C=C)C=C1 + [H],108.8
C-C,[CH]=C + C=CC1C=C[CH]C=C1,76.0
C-H,C=C[C]1C=CC(C=C)C=C1 + [H],67.6

O=COCCCl

bond,radicals formed,bond dissociation enthalpy (kcal/mol)
C-H,O=[C]OCCCl + [H],99.5
C-O,[CH]=O + [O]CCCl,99.3
C-H,O=COC[CH]Cl + [H],97.4
C-H,O=CO[CH]CCl + [H],96.8
C-O,[O]C=O + [CH2]CCl,90.2
C-C,[CH2]OC=O + [CH2]Cl,87.4
C-Cl,[CH2]COC=O + [Cl],84.2